## Proton affinities of NCc1cc(N)ncn1 (computed, gas phase, 298.15 K, from a machine-learned potential, ±0.02 eV)

| ion formed | atom | proton affinity (eV) |
| --- | --- | --- |
| NCc1cc(N)nc[nH+]1 | N | 10.241 |
| Nc1cc(C[NH3+])ncn1 | N | 9.875 |
| NCc1cc(N)[nH+]cn1 | N | 9.734 |
| NCc1cc([NH3+])ncn1 | N | 8.815 |